Calculated reaction enthalpies from bond strengths (gas phase, 298.15 K, bond dissociation enthalpies in kJ/mol, ±2 kJ/mol)

O=C(O)C1C=CCCC1 + ClCl -> O=C(O)C1C=CCCC1Cl + Cl
Broken: C-H in O=C(O)C1C=CCCC1 419.4, Cl-Cl in ClCl 242.0
Formed: C-Cl in O=C(O)C1C=CCCC1Cl 359.5, H-Cl in Cl 431.1
ΔH = 661.4 - 790.6 = -129.2 kJ/mol

COc1ccc(C(O)C=CC(=O)S)cc1 + Cl -> COc1ccc(C(O)(Cl)C=CC(=O)S)cc1 + [H][H]
Broken: C-H in COc1ccc(C(O)C=CC(=O)S)cc1 268.2, Cl-H in Cl 431.1
Formed: C-Cl in COc1ccc(C(O)(Cl)C=CC(=O)S)cc1 208.5, H-H in [H][H] 435.4
ΔH = 699.3 - 643.9 = 55.4 kJ/mol

ON=CCl + C -> CCl + C=NO
Broken: Cl-C in ON=CCl 375.8, C-H in C 438.0
Formed: Cl-C in CCl 349.7, C-H in C=NO 440.4
ΔH = 813.8 - 790.1 = 23.7 kJ/mol